**Geometry and vibrations (calculated, gas phase, Å, at the energy minimum)**

c1ccc(-c2ccc(C3CC3)nn2)cc1, C13H12N2:

Harmonic vibrations (cm^-1): 40, 54, 85, 100, 152, 191, 255, 283, 357, 377, 410, 421, 474, 522, 581, 585, 624, 654, 702, 707, 763, 786, 801, 816, 839, 858, 861, 924, 929, 940, 992, 997, 1009, 1016, 1027, 1049, 1054, 1061, 1070, 1077, 1102, 1141, 1142, 1174, 1180, 1199, 1207, 1216, 1240, 1312, 1321, 1350, 1379, 1395, 1474, 1478, 1489, 1519, 1535, 1592, 1629, 1638, 1654, 3145, 3148, 3178, 3184, 3187, 3196, 3201, 3206, 3207, 3215, 3232, 3246
Zero-point energy: 575.1 kJ/mol
Entropy at 298.15 K (vibrations below 60 cm^-1 counted as 60): 455.1 J/(mol K)
Rotational constants (GHz): 2.474, 0.266, 0.248

27
c1ccc(-c2ccc(C3CC3)nn2)cc1 C13H12N2
C -0.0499 -0.1973 -0.6097
H 0.8197 2.2965 3.5873
C -0.1961 -0.2421 -3.0929
H 0.9898 -2.4928 -5.3335
C 0.0771 -0.8335 -4.3185
C 0.7788 -2.0339 -4.3780
C -0.2310 2.4266 3.8019
N -1.4824 1.1872 0.5659
H 1.7373 -3.5816 -3.2405
H -1.8183 1.3624 4.9349
H -0.7457 0.6857 -3.0346
C 0.7883 -0.3531 0.5034
N -1.1457 0.5612 -0.5585
H 1.6914 -0.9424 0.4358
C -0.7290 1.0614 1.6597
H -0.4999 0.2811 4.2973
H -2.1304 2.3350 2.6564
H -0.4953 3.3855 4.2192
C -1.2129 1.7987 2.8437
C 0.4395 0.2881 1.6642
C 0.9376 -2.0482 -1.9747
H 1.2546 -2.5417 -1.0659
C 0.2379 -0.8422 -1.9084
H 1.0525 0.2109 2.5516
C -1.0166 1.2269 4.2260
H -0.2555 -0.3559 -5.2292
C 1.2042 -2.6423 -3.2029

c1ccc(Cc2cccnn2)cc1, C11H10N2:

Harmonic vibrations (cm^-1): 17, 28, 58, 180, 231, 280, 365, 372, 410, 462, 475, 576, 627, 636, 643, 712, 756, 768, 794, 838, 859, 862, 925, 942, 958, 990, 1007, 1010, 1018, 1025, 1050, 1065, 1096, 1108, 1155, 1173, 1179, 1200, 1226, 1227, 1278, 1320, 1344, 1367, 1430, 1470, 1482, 1489, 1532, 1600, 1630, 1634, 1654, 3057, 3115, 3168, 3175, 3187, 3188, 3195, 3196, 3208, 3213
Zero-point energy: 485.9 kJ/mol
Entropy at 298.15 K (vibrations below 60 cm^-1 counted as 60): 421.7 J/(mol K)
Rotational constants (GHz): 1.971, 0.456, 0.439

23
c1ccc(Cc2cccnn2)cc1 C11H10N2
C 0.9422 0.7739 -0.0343
H 2.1777 -0.8671 0.5929
C 1.2418 -0.3900 0.8793
C -1.1067 -1.2023 1.3582
H -2.3372 -4.1735 0.3937
H 0.1195 3.7182 -2.4195
C 0.1604 -1.4323 0.8082
N -0.4446 -3.5223 0.0288
H 0.1644 4.0783 0.0283
C 0.9142 0.5796 -1.4166
H 1.1212 -0.4050 -1.8166
C -2.0453 -2.1948 1.2252
C 0.3472 2.8979 -1.7540
C 0.6676 2.0402 0.4741
H 1.3407 -0.0326 1.9049
C 0.3721 3.0994 -0.3803
H -3.0447 -2.0997 1.6235
C -1.6552 -3.3481 0.5423
H -1.3215 -0.2700 1.8618
H 0.6919 2.2023 1.5444
N 0.4696 -2.5570 0.1651
C 0.6201 1.6337 -2.2706
H 0.6045 1.4711 -3.3390

Brc1cc(Br)on1, C3HBr2NO:

Harmonic vibrations (cm^-1): 117, 148, 264, 309, 339, 471, 626, 661, 797, 909, 958, 974, 1078, 1210, 1377, 1450, 1580, 3303
Zero-point energy: 99.1 kJ/mol
Entropy at 298.15 K (vibrations below 60 cm^-1 counted as 60): 354.6 J/(mol K)
Rotational constants (GHz): 6.444, 0.372, 0.352

8
Brc1cc(Br)on1 C3HBr2NO
C 0.9105 -0.2141 0.5361
Br 2.5951 -0.1417 1.2882
H 0.5260 1.6462 -0.5611
C -0.9886 -0.0200 -0.4550
N -1.0330 -1.1993 0.1050
Br -2.4401 0.5842 -1.4431
O 0.2039 -1.3290 0.7526
C 0.2261 0.6736 -0.2227

Brc1cc(Cc2ccccc2)on1, C10H8BrNO:

Harmonic vibrations (cm^-1): 19, 35, 45, 134, 163, 250, 306, 331, 332, 367, 410, 488, 598, 621, 629, 663, 702, 714, 789, 805, 834, 860, 926, 937, 942, 974, 989, 1008, 1013, 1020, 1050, 1102, 1116, 1174, 1200, 1203, 1216, 1238, 1333, 1348, 1364, 1399, 1481, 1483, 1490, 1536, 1632, 1635, 1656, 3049, 3092, 3173, 3174, 3189, 3199, 3210, 3292
Zero-point energy: 412.3 kJ/mol
Entropy at 298.15 K (vibrations below 60 cm^-1 counted as 60): 445.8 J/(mol K)
Rotational constants (GHz): 1.240, 0.255, 0.229

21
Brc1cc(Cc2ccccc2)on1 C10H8BrNO
C 2.6867 0.3295 0.3454
N -3.7280 1.3452 -0.8568
C 1.7090 -1.6747 1.2472
H 1.7389 -2.5030 1.9408
C 0.5953 -0.4940 -0.5445
H -1.1585 1.0198 1.2013
H 3.5591 -0.8258 1.9308
C 0.6470 -1.5546 0.3582
H 3.4789 1.0646 0.3351
C 1.6225 0.4471 -0.5419
C -1.6858 0.4256 -0.8429
H -0.9601 -1.3215 -1.7714
C -0.5769 -0.3433 -1.4760
H -0.1488 -2.2885 0.3643
C -3.1476 1.5514 0.2931
H 1.5894 1.2749 -1.2386
O -2.7870 0.6190 -1.5929
C -1.8454 0.9959 0.3768
Br -4.0441 2.4956 1.6211
C 2.7317 -0.7323 1.2421
H -0.2764 0.1692 -2.3912

C#Cc1cc(C#N)on1, C6H2N2O:

Harmonic vibrations (cm^-1): 102, 113, 192, 202, 408, 466, 487, 498, 564, 657, 666, 667, 685, 696, 837, 965, 1011, 1031, 1137, 1269, 1419, 1469, 1617, 2193, 2297, 3296, 3462
Zero-point energy: 169.9 kJ/mol
Entropy at 298.15 K (vibrations below 60 cm^-1 counted as 60): 357.9 J/(mol K)
Rotational constants (GHz): 7.008, 0.914, 0.808

11
C#Cc1cc(C#N)on1 C6H2N2O
C 1.8307 -2.2499 0.1676
C -0.2375 0.6530 -0.2108
H -3.0896 2.9612 0.1549
C -2.2664 2.2992 0.0464
N 2.4076 -3.2340 0.3621
C -1.3249 1.5600 -0.0850
C -0.1033 -0.6283 0.3931
H -0.7887 -1.1349 1.0455
O 1.6623 -0.1264 -0.8615
C 1.1012 -1.0514 -0.0577
N 0.8086 0.9517 -0.9546